# Conformers, calculated (gas phase, atoms numbered as in the SMILES, hydrogens last, ±0.4 kJ/mol)

## CN(C)[C@@H]1C=C(OC(F)(F)F)C1

conformer: shape | ΔE (kJ/mol)
1: C1-N2-C4-C5 173°; C5-C6-O7-C8 0°; C6-O7-C8-F9 61° | 0.00
2: C1-N2-C4-C5 49°; C5-C6-O7-C8 -1°; C6-O7-C8-F9 61° | 1.83
3: C1-N2-C4-C5 176°; C5-C6-O7-C8 -174°; C6-O7-C8-F9 178° | 3.87
4: C1-N2-C4-C5 -81°; C5-C6-O7-C8 -162°; C6-O7-C8-F9 -64° | 5.86

## O=C1C[C@@H](CF)C(=O)N1

1: C3-C4-C5-F6 53° | 0.00
2: C3-C4-C5-F6 -168° | 14.21